Bond dissociation enthalpy by substituent, computed (gas phase, 298.15 K, ±0.5 kcal/mol):

substituent: molecule, product, bond dissociation enthalpy (kcal/mol)
allyl: C=CCNC(=O)NCF, C=CC[N]C(=O)NCF + [H], 105.2
amino: NNC(=O)NCF, N[N]C(=O)NCF + [H], 80.5
H: NC(=O)NCF, [NH]C(=O)NCF + [H], 109.2
4-(trifluoromethyl)phenyl: O=C(NCF)Nc1ccc(C(F)(F)F)cc1, O=C([N]c1ccc(C(F)(F)F)cc1)NCF + [H], 93.7
benzyl: O=C(NCF)NCc1ccccc1, O=C([N]Cc1ccccc1)NCF + [H], 104.6
aminomethyl: NCNC(=O)NCF, NC[N]C(=O)NCF + [H], 104.7
fluoromethyl: O=C(NCF)NCF, O=C([N]CF)NCF + [H], 106.1
propargyl: C#CCNC(=O)NCF, C#CC[N]C(=O)NCF + [H], 105.2
cyano: N#CNC(=O)NCF, N#C[N]C(=O)NCF + [H], 102.1
chloromethyl: O=C(NCF)NCCl, O=C([N]CCl)NCF + [H], 106.6
4-chlorophenyl: O=C(NCF)Nc1ccc(Cl)cc1, O=C([N]c1ccc(Cl)cc1)NCF + [H], 91.1
methoxycarbonyl: COC(=O)NC(=O)NCF, COC(=O)[N]C(=O)NCF + [H], 117.9

hydroxy: CC(=O)NCCCCCO, CC(=O)NCC[CH]CCO + [H], 96.8
methoxycarbonyl: COC(=O)CCCCCNC(C)=O, COC(=O)CC[CH]CCNC(C)=O + [H], 98.1
isopropyl: CC(=O)NCCCCCC(C)C, CC(=O)NCC[CH]CCC(C)C + [H], 98.5
trifluoromethyl: CC(=O)NCCCCCC(F)(F)F, CC(=O)NCC[CH]CCC(F)(F)F + [H], 98.1
cyano: CC(=O)NCCCCCC#N, CC(=O)NCC[CH]CCC#N + [H], 98.5
acetamido: CC(=O)NCCCCCNC(C)=O, CC(=O)NCC[CH]CCNC(C)=O + [H], 96.8
methoxy: COCCCCCNC(C)=O, COCC[CH]CCNC(C)=O + [H], 96.6
hydroxymethyl: CC(=O)NCCCCCCO, CC(=O)NCC[CH]CCCO + [H], 97.0
formyl: CC(=O)NCCCCCC=O, CC(=O)NCC[CH]CCC=O + [H], 98.9
bromo: CC(=O)NCCCCCBr, CC(=O)NCC[CH]CCBr + [H], 98.8
aminomethyl: CC(=O)NCCCCCCN, CC(=O)NCC[CH]CCCN + [H], 96.9
vinyl: C=CCCCCCNC(C)=O, C=CCC[CH]CCNC(C)=O + [H], 98.4
H: CCCCCNC(C)=O, CC[CH]CCNC(C)=O + [H], 99.1
methylsulfonyl: CC(=O)NCCCCCS(C)(=O)=O, CC(=O)NCC[CH]CCS(C)(=O)=O + [H], 96.1
phenyl: CC(=O)NCCCCCc1ccccc1, CC(=O)NCC[CH]CCc1ccccc1 + [H], 95.7
ethynyl: C#CCCCCCNC(C)=O, C#CCC[CH]CCNC(C)=O + [H], 98.8
carbamoyl: CC(=O)NCCCCCC(N)=O, CC(=O)NCC[CH]CCC(N)=O + [H], 98.1
carboxy: CC(=O)NCCCCCC(=O)O, CC(=O)NCC[CH]CCC(=O)O + [H], 98.3
acetoxy: CC(=O)NCCCCCOC(C)=O, CC(=O)NCC[CH]CCOC(C)=O + [H], 96.7
tert-butyl: CC(=O)NCCCCCC(C)(C)C, CC(=O)NCC[CH]CCC(C)(C)C + [H], 99.0
chloro: CC(=O)NCCCCCCl, CC(=O)NCC[CH]CCCl + [H], 98.8
ethyl: CCCCCCCNC(C)=O, CCCC[CH]CCNC(C)=O + [H], 98.5
dimethylamino: CC(=O)NCCCCCN(C)C, CC(=O)NCC[CH]CCN(C)C + [H], 94.3
methylthio: CSCCCCCNC(C)=O, CSCC[CH]CCNC(C)=O + [H], 98.2
fluoro: CC(=O)NCCCCCF, CC(=O)NCC[CH]CCF + [H], 97.1
cyclopropyl: CC(=O)NCCCCCC1CC1, CC(=O)NCC[CH]CCC1CC1 + [H], 98.4
amino: CC(=O)NCCCCCN, CC(=O)NCC[CH]CCN + [H], 95.1
methyl: CCCCCCNC(C)=O, CCC[CH]CCNC(C)=O + [H], 98.8
benzyl: CC(=O)NCCCCCCc1ccccc1, CC(=O)NCC[CH]CCCc1ccccc1 + [H], 97.6
acetyl: CC(=O)CCCCCNC(C)=O, CC(=O)CC[CH]CCNC(C)=O + [H], 96.5
mercapto: CC(=O)NCCCCCS, CC(=O)NCC[CH]CCS + [H], 98.6

H: NC(=O)CNC(=O)c1ccccc1, NC(=O)C[N]C(=O)c1ccccc1 + [H], 107.0
methoxy: COC(NC(=O)c1ccccc1)C(N)=O, COC([N]C(=O)c1ccccc1)C(N)=O + [H], 107.9
acetoxy: CC(=O)OC(NC(=O)c1ccccc1)C(N)=O, CC(=O)OC([N]C(=O)c1ccccc1)C(N)=O + [H], 111.3
vinyl: C=CC(NC(=O)c1ccccc1)C(N)=O, C=CC([N]C(=O)c1ccccc1)C(N)=O + [H], 106.7
nitro: NC(=O)C(NC(=O)c1ccccc1)[N+](=O)[O-], NC(=O)C([N]C(=O)c1ccccc1)[N+](=O)[O-] + [H], 113.2
acetyl: CC(=O)C(NC(=O)c1ccccc1)C(N)=O, CC(=O)C([N]C(=O)c1ccccc1)C(N)=O + [H], 110.7
aminomethyl: NCC(NC(=O)c1ccccc1)C(N)=O, NCC([N]C(=O)c1ccccc1)C(N)=O + [H], 110.3
dimethylamino: CN(C)C(NC(=O)c1ccccc1)C(N)=O, CN(C)C([N]C(=O)c1ccccc1)C(N)=O + [H], 108.3
ethyl: CCC(NC(=O)c1ccccc1)C(N)=O, CCC([N]C(=O)c1ccccc1)C(N)=O + [H], 106.5
fluoro: NC(=O)C(F)NC(=O)c1ccccc1, NC(=O)C(F)[N]C(=O)c1ccccc1 + [H], 110.9
chloro: NC(=O)C(Cl)NC(=O)c1ccccc1, NC(=O)C(Cl)[N]C(=O)c1ccccc1 + [H], 108.7
carboxy: NC(=O)C(NC(=O)c1ccccc1)C(=O)O, NC(=O)C([N]C(=O)c1ccccc1)C(=O)O + [H], 110.3
mercapto: NC(=O)C(S)NC(=O)c1ccccc1, NC(=O)C(S)[N]C(=O)c1ccccc1 + [H], 107.8
hydroxy: NC(=O)C(O)NC(=O)c1ccccc1, NC(=O)C(O)[N]C(=O)c1ccccc1 + [H], 109.2
methoxycarbonyl: COC(=O)C(NC(=O)c1ccccc1)C(N)=O, COC(=O)C([N]C(=O)c1ccccc1)C(N)=O + [H], 111.4
formyl: NC(=O)C(C=O)NC(=O)c1ccccc1, NC(=O)C(C=O)[N]C(=O)c1ccccc1 + [H], 110.8
amino: NC(=O)C(N)NC(=O)c1ccccc1, NC(=O)C(N)[N]C(=O)c1ccccc1 + [H], 111.1
ethynyl: C#CC(NC(=O)c1ccccc1)C(N)=O, C#CC([N]C(=O)c1ccccc1)C(N)=O + [H], 108.9
methylsulfonyl: CS(=O)(=O)C(NC(=O)c1ccccc1)C(N)=O, CS(=O)(=O)C([N]C(=O)c1ccccc1)C(N)=O + [H], 112.4
isopropyl: CC(C)C(NC(=O)c1ccccc1)C(N)=O, CC(C)C([N]C(=O)c1ccccc1)C(N)=O + [H], 106.1
methyl: CC(NC(=O)c1ccccc1)C(N)=O, CC([N]C(=O)c1ccccc1)C(N)=O + [H], 106.8
cyano: N#CC(NC(=O)c1ccccc1)C(N)=O, N#CC([N]C(=O)c1ccccc1)C(N)=O + [H], 109.1
cyclopropyl: NC(=O)C(NC(=O)c1ccccc1)C1CC1, NC(=O)C([N]C(=O)c1ccccc1)C1CC1 + [H], 107.4
hydroxymethyl: NC(=O)C(CO)NC(=O)c1ccccc1, NC(=O)C(CO)[N]C(=O)c1ccccc1 + [H], 109.4
trifluoromethyl: NC(=O)C(NC(=O)c1ccccc1)C(F)(F)F, NC(=O)C([N]C(=O)c1ccccc1)C(F)(F)F + [H], 109.3
acetamido: CC(=O)NC(NC(=O)c1ccccc1)C(N)=O, CC(=O)NC([N]C(=O)c1ccccc1)C(N)=O + [H], 107.2
methylthio: CSC(NC(=O)c1ccccc1)C(N)=O, CSC([N]C(=O)c1ccccc1)C(N)=O + [H], 107.6
bromo: NC(=O)C(Br)NC(=O)c1ccccc1, NC(=O)C(Br)[N]C(=O)c1ccccc1 + [H], 108.9
tert-butyl: CC(C)(C)C(NC(=O)c1ccccc1)C(N)=O, CC(C)(C)C([N]C(=O)c1ccccc1)C(N)=O + [H], 106.2
carbamoyl: NC(=O)C(NC(=O)c1ccccc1)C(N)=O, NC(=O)C([N]C(=O)c1ccccc1)C(N)=O + [H], 109.4